# Computed conformers of CCCOC(=O)c1cccc(N)c1P(C)C (isolated molecules, atoms numbered as in the SMILES, hydrogens last, ±0.004 eV)

conformer: shape | energy above the lowest (eV)
1: C1-C2-C3-O4 64°; C2-C3-O4-C5 -170°; C3-O4-C5-O6 0°; O4-C5-C7-C8 58°; C10-C11-N12-H27 -158° | 0.000
2: C1-C2-C3-O4 63°; C2-C3-O4-C5 -177°; C3-O4-C5-O6 -1°; O4-C5-C7-C8 -53°; C10-C11-N12-H27 158° | 0.000
3: C1-C2-C3-O4 57°; C2-C3-O4-C5 84°; C3-O4-C5-O6 -2°; O4-C5-C7-C8 -50°; C10-C11-N12-H27 -170° | 0.058
4: C1-C2-C3-O4 -61°; C2-C3-O4-C5 -84°; C3-O4-C5-O6 -2°; O4-C5-C7-C8 -59°; C10-C11-N12-H27 -29° | 0.064